# Bonds broken and formed, calculated (gas phase, 298.15 K, bond dissociation enthalpies in kJ/mol, ±2 kJ/mol)

ClCC=Cc1cccc(Br)c1 + N → NCl + CC=Cc1cccc(Br)c1: ΔH 116.7 kJ/mol
  broken: Cl-C in ClCC=Cc1cccc(Br)c1 271.8, N-H in N 448.6
  formed: Cl-N in NCl 256.4, C-H in CC=Cc1cccc(Br)c1 347.3

ClCC=Cc1cccc(Cl)c1 + BrBr → Br + Clc1cccc(C=CC(Cl)Br)c1: ΔH -36.0 kJ/mol
  broken: H-C in ClCC=Cc1cccc(Cl)c1 333.6, Br-Br in BrBr 192.5
  formed: H-Br in Br 364.7, C-Br in Clc1cccc(C=CC(Cl)Br)c1 197.4

FC(F)(F)c1cccc(C=CCBr)c1 + Cl → FC(F)(F)c1cccc(C=CC(Cl)Br)c1 + [H][H]: ΔH 77.4 kJ/mol
  broken: C-H in FC(F)(F)c1cccc(C=CCBr)c1 340.9, Cl-H in Cl 431.1
  formed: C-Cl in FC(F)(F)c1cccc(C=CC(Cl)Br)c1 259.2, H-H in [H][H] 435.4